# Calculated bond dissociation enthalpy by substituent (isolated molecules, 298.15 K, from a machine-learned potential, ±0.02 eV)

{"substituent": "cyclopropyl", "molecule": "O=C(O)CCCCC1CC1", "product": "[CH2]CCC(=O)O + [CH2]C1CC1", "bond_dissociation_enthalpy_ev": 3.752}
{"substituent": "H", "molecule": "CCCCC(=O)O", "product": "[CH3] + [CH2]CCC(=O)O", "bond_dissociation_enthalpy_ev": 3.887}
{"substituent": "chloro", "molecule": "O=C(O)CCCCCl", "product": "[CH2]CCC(=O)O + [CH2]Cl", "bond_dissociation_enthalpy_ev": 3.864}
{"substituent": "isopropyl", "molecule": "CC(C)CCCCC(=O)O", "product": "[CH2]C(C)C + [CH2]CCC(=O)O", "bond_dissociation_enthalpy_ev": 3.857}
{"substituent": "acetoxy", "molecule": "CC(=O)OCCCCC(=O)O", "product": "[CH2]OC(C)=O + [CH2]CCC(=O)O", "bond_dissociation_enthalpy_ev": 3.890}
{"substituent": "amino", "molecule": "NCCCCC(=O)O", "product": "[CH2]N + [CH2]CCC(=O)O", "bond_dissociation_enthalpy_ev": 3.568}
{"substituent": "vinyl", "molecule": "C=CCCCCC(=O)O", "product": "[CH2]C=C + [CH2]CCC(=O)O", "bond_dissociation_enthalpy_ev": 3.243}
{"substituent": "carbamoyl", "molecule": "NC(=O)CCCCC(=O)O", "product": "[CH2]C(N)=O + [CH2]CCC(=O)O", "bond_dissociation_enthalpy_ev": 3.778}